# Calculated bond lengths and angles (isolated molecules, atoms numbered as in the SMILES, hydrogens last)

## NC(=O)c1cnc(NC[C@@H]2CC[C@H](C(F)F)[C@@H]2Br)[nH]1

| bond | length (Å) |
| --- | --- |
| N1-C2 | 1.359 |
| C2=O3 | 1.222 |
| C2-C4 | 1.463 |
| C4:C5 | 1.368 |
| C5:N6 | 1.375 |
| N6:C7 | 1.321 |
| C7-N8 | 1.374 |
| N8-C9 | 1.460 |
| C9-C10 | 1.517 |
| C10-C11 | 1.535 |
| C11-C12 | 1.547 |
| C12-C13 | 1.537 |
| C13-C14 | 1.502 |
| C14-F15 | 1.361 |
| C14-F16 | 1.362 |
| C13-C17 | 1.523 |
| C17-Br18 | 1.973 |
| C7:N19 | 1.352 |
| N19:C4 | 1.382 |
| C17-C10 | 1.521 |

| angle | value (degrees) |
| --- | --- |
| N1-C2-O3 | 122.8 |
| N1-C2-C4 | 116.6 |
| O3-C2-C4 | 120.6 |
| C2-C4-C5 | 136.5 |
| C2-C4-N19 | 118.4 |
| C5-C4-N19 | 105.1 |
| C4-C5-N6 | 110.9 |
| C5-N6-C7 | 104.8 |
| N6-C7-N8 | 125.1 |
| N6-C7-N19 | 112.1 |
| N8-C7-N19 | 122.8 |
| C7-N8-C9 | 117.2 |
| N8-C9-C10 | 110.8 |
| C9-C10-C11 | 115.3 |

## Cc1ccccc1C

| bond | length (Å) |
| --- | --- |
| C1-C2 | 1.502 |
| C2:C3 | 1.393 |
| C3:C4 | 1.391 |
| C4:C5 | 1.388 |
| C5:C6 | 1.391 |
| C6:C7 | 1.393 |
| C7-C8 | 1.502 |
| C7:C2 | 1.404 |

| angle | value (degrees) |
| --- | --- |
| C1-C2-C3 | 120.4 |
| C1-C2-C7 | 120.4 |
| C3-C2-C7 | 119.1 |
| C2-C3-C4 | 121.3 |
| C3-C4-C5 | 119.6 |
| C4-C5-C6 | 119.5 |
| C5-C6-C7 | 121.3 |
| C6-C7-C8 | 120.4 |
| C6-C7-C2 | 119.1 |
| C8-C7-C2 | 120.4 |

## C=CC[C@@H]1[C@@H]2[C@H](C3CC3)[C@H]12

| bond | length (Å) |
| --- | --- |
| C1=C2 | 1.332 |
| C2-C3 | 1.496 |
| C3-C4 | 1.518 |
| C4-C5 | 1.491 |
| C5-C6 | 1.495 |
| C6-C7 | 1.508 |
| C7-C8 | 1.500 |
| C8-C9 | 1.500 |
| C6-C10 | 1.497 |
| C10-C4 | 1.500 |
| C10-C5 | 1.518 |
| C9-C7 | 1.505 |

| angle | value (degrees) |
| --- | --- |
| C1-C2-C3 | 124.5 |
| C2-C3-C4 | 111.4 |
| C3-C4-C5 | 125.0 |
| C3-C4-C10 | 126.1 |
| C5-C4-C10 | 61.0 |
| C4-C5-C6 | 102.4 |
| C4-C5-C10 | 59.8 |
| C6-C5-C10 | 59.6 |
| C5-C6-C7 | 126.1 |
| C5-C6-C10 | 61.0 |
| C7-C6-C10 | 124.9 |
| C6-C7-C8 | 120.4 |
| C6-C7-C9 | 117.3 |
| C8-C7-C9 | 59.9 |

## NC(O)(O)Cc1ccc([N+](=O)[O-])cc1

| bond | length (Å) |
| --- | --- |
| N1-C2 | 1.445 |
| C2-O3 | 1.400 |
| C2-O4 | 1.398 |
| C2-C5 | 1.530 |
| C5-C6 | 1.501 |
| C6:C7 | 1.398 |
| C7:C8 | 1.387 |
| C8:C9 | 1.387 |
| C9-N10 | 1.468 |
| N10=O11 | 1.223 |
| N10-O12 | 1.222 |
| C9:C13 | 1.385 |
| C13:C14 | 1.389 |
| C14:C6 | 1.396 |

| angle | value (degrees) |
| --- | --- |
| N1-C2-O3 | 107.4 |
| N1-C2-O4 | 107.9 |
| N1-C2-C5 | 116.9 |
| O3-C2-O4 | 112.6 |
| O3-C2-C5 | 107.0 |
| O4-C2-C5 | 105.2 |
| C2-C5-C6 | 113.3 |
| C5-C6-C7 | 120.8 |
| C5-C6-C14 | 120.3 |
| C7-C6-C14 | 118.8 |
| C6-C7-C8 | 120.9 |
| C7-C8-C9 | 118.6 |
| C8-C9-N10 | 118.9 |
| C8-C9-C13 | 122.2 |

## CC/C=C\Cc1ccc(Cl)cc1

| bond | length (Å) |
| --- | --- |
| C1-C2 | 1.528 |
| C2-C3 | 1.498 |
| C3=C4 | 1.336 |
| C4-C5 | 1.501 |
| C5-C6 | 1.511 |
| C6:C7 | 1.396 |
| C7:C8 | 1.388 |
| C8:C9 | 1.390 |
| C9-Cl10 | 1.733 |
| C9:C11 | 1.386 |
| C11:C12 | 1.392 |
| C12:C6 | 1.392 |

| angle | value (degrees) |
| --- | --- |
| C1-C2-C3 | 111.5 |
| C2-C3-C4 | 127.8 |
| C3-C4-C5 | 126.9 |
| C4-C5-C6 | 111.9 |
| C5-C6-C7 | 120.1 |
| C5-C6-C12 | 121.4 |
| C7-C6-C12 | 118.4 |
| C6-C7-C8 | 121.2 |
| C7-C8-C9 | 119.1 |
| C8-C9-Cl10 | 119.4 |
| C8-C9-C11 | 121.0 |
| Cl10-C9-C11 | 119.6 |
| C9-C11-C12 | 119.1 |
| C11-C12-C6 | 121.2 |

## Cc1ccc([C@@H](Cl)CCCO)cc1

| bond | length (Å) |
| --- | --- |
| C1-C2 | 1.503 |
| C2:C3 | 1.397 |
| C3:C4 | 1.387 |
| C4:C5 | 1.395 |
| C5-C6 | 1.501 |
| C6-Cl7 | 1.811 |
| C6-C8 | 1.520 |
| C8-C9 | 1.525 |
| C9-C10 | 1.513 |
| C10-O11 | 1.425 |
| C5:C12 | 1.391 |
| C12:C13 | 1.392 |
| C13:C2 | 1.392 |

| angle | value (degrees) |
| --- | --- |
| C1-C2-C3 | 120.9 |
| C1-C2-C13 | 121.0 |
| C3-C2-C13 | 118.1 |
| C2-C3-C4 | 121.1 |
| C3-C4-C5 | 120.4 |
| C4-C5-C6 | 121.5 |
| C4-C5-C12 | 118.7 |
| C6-C5-C12 | 119.7 |
| C5-C6-Cl7 | 110.1 |
| C5-C6-C8 | 112.7 |
| Cl7-C6-C8 | 109.9 |
| C6-C8-C9 | 115.1 |
| C8-C9-C10 | 113.7 |
| C9-C10-O11 | 108.1 |